Relaxed molecules: computed positions (Å); atoms in the order of the SMILES, hydrogens last

NC(=O)[C@@](N)(O)C[C@@H]1CO1:

Bonds of each atom but hydrogen, with their lengths:
N1: C2 1.345, H11 1.006, H12 1.004
C2: N1 1.345, O3 1.222, C4 1.540
O3: C2 1.222
C4: C2 1.540, N5 1.441, O6 1.412, C7 1.534
N5: C4 1.441, H13 1.011, H14 1.010
O6: C4 1.412, H15 0.968
C7: C4 1.534, C8 1.498, H16 1.091, H17 1.091
C8: C7 1.498, C9 1.461, O10 1.435, H18 1.085
C9: C8 1.461, O10 1.431, H19 1.082, H20 1.083
O10: C8 1.435, C9 1.431

Double bond: C2=O3

Angles: N1–C2–O3 125°, N1–C2–C4 115°, O3–C2–C4 120°, C2–C4–N5 111°, C2–C4–O6 107°, C2–C4–C7 109°, N5–C4–O6 111°, N5–C4–C7 110°, O6–C4–C7 109°, C4–C7–C8 115°, C7–C8–C9 120°, C7–C8–O10 116°, C9–C8–O10 59°, C8–C9–O10 59°, C8–O10–C9 61°

atom x y z
N1 1.966 -1.065 -0.768
C2 0.885 -1.647 -0.219
O3 0.908 -2.663 0.459
C4 -0.445 -0.902 -0.438
N5 -0.413 -0.164 -1.675
O6 -1.459 -1.884 -0.450
C7 -0.693 0.046 0.742
C8 0.161 1.276 0.768
C9 -0.360 2.529 1.309
O10 -0.251 2.338 -0.105
H11 1.806 -0.344 -1.451
H12 2.852 -1.532 -0.702
H13 -0.728 -0.763 -2.426
H14 -1.012 0.648 -1.632
H15 -1.099 -2.634 0.045
H16 -1.742 0.342 0.685
H17 -0.557 -0.525 1.662
H18 1.236 1.128 0.786
H19 0.321 3.261 1.722
H20 -1.375 2.553 1.687

NC[C@@H]1NC(=O)[C@H]1C(F)F:

Bonds of each atom but hydrogen, with their lengths:
N1: C2 1.457, H11 1.010, H12 1.011
C2: N1 1.457, C3 1.513, H13 1.090, H14 1.096
C3: C2 1.513, N4 1.475, C7 1.548, H15 1.089
N4: C3 1.475, C5 1.371, H16 1.007
C5: N4 1.371, O6 1.200, C7 1.540
O6: C5 1.200
C7: C3 1.548, C5 1.540, C8 1.498, H17 1.087
C8: C7 1.498, F9 1.361, F10 1.362, H18 1.088
F9: C8 1.361
F10: C8 1.362

Double bond: C5=O6

Angles: N1–C2–C3 111°, C2–C3–N4 115°, C2–C3–C7 117°, N4–C3–C7 87°, C3–N4–C5 95°, N4–C5–O6 133°, N4–C5–C7 91°, O6–C5–C7 135°, C3–C7–C5 86°, C3–C7–C8 117°, C5–C7–C8 114°, C7–C8–F9 110°, C7–C8–F10 110°, F9–C8–F10 107°

atom x y z
N1 -0.744 1.944 -0.907
C2 0.616 1.444 -0.758
C3 0.610 -0.017 -0.365
N4 -0.160 -0.893 -1.268
C5 -0.977 -1.394 -0.288
O6 -1.806 -2.261 -0.273
C7 -0.368 -0.441 0.757
C8 0.229 -1.131 1.945
F9 1.127 -2.073 1.547
F10 0.915 -0.233 2.705
H11 -0.742 2.941 -1.068
H12 -1.191 1.512 -1.704
H13 1.105 2.003 0.040
H14 1.233 1.557 -1.657
H15 1.625 -0.375 -0.196
H16 0.089 -1.310 -2.150
H17 -1.047 0.349 1.067
H18 -0.512 -1.621 2.574

CO/N=C\C=C/[SiH3]:

Bonds of each atom but hydrogen, with their lengths:
C1: O2 1.420, H8 1.088, H9 1.086, H10 1.089
O2: C1 1.420, N3 1.389
N3: O2 1.389, C4 1.288
C4: N3 1.288, C5 1.454, H11 1.081
C5: C4 1.454, C6 1.348, H12 1.081
C6: C5 1.348, Si7 1.861, H13 1.086
Si7: C6 1.861, H14 1.474, H15 1.476, H16 1.476

Double bonds: N3=C4, C5=C6

Angles: C1–O2–N3 108°, O2–N3–C4 112°, N3–C4–C5 127°, C4–C5–C6 124°, C5–C6–Si7 129°

atom x y z
C1 1.046 -3.318 -0.567
O2 0.337 -2.145 -0.196
N3 1.124 -1.047 -0.520
C4 0.554 0.067 -0.217
C5 -0.754 0.233 0.396
C6 -1.317 1.429 0.662
Si7 -0.664 3.141 0.337
H8 1.986 -3.385 -0.023
H9 0.399 -4.148 -0.300
H10 1.241 -3.325 -1.638
H11 1.150 0.934 -0.464
H12 -1.281 -0.679 0.638
H13 -2.300 1.391 1.122
H14 0.672 3.124 -0.285
H15 -1.601 3.847 -0.558
H16 -0.592 3.882 1.611